# Bonds broken and formed, calculated (isolated molecules, 298.15 K, bond dissociation enthalpies in kcal/mol, machine-learned potential, ±0.5 kcal/mol)

O=CC1CCCC1 (formylcyclopentane) + C (methane) -> CC(=O)C1CCCC1 (acetylcyclopentane) + [H][H] (hydrogen); broken C-H in O=CC1CCCC1 (formylcyclopentane) 89.3, C-H in C (methane) 104.7; formed C-C in CC(=O)C1CCCC1 (acetylcyclopentane) 84.2, H-H in [H][H] (hydrogen) 104.1; ΔH 194.0 - 188.3 = 5.7 kcal/mol

C=CC(CF)S(C)=O + S (hydrogen sulfide) -> FCS + C=CCS(C)=O; broken C-C in C=CC(CF)S(C)=O 76.5, S-H in S (hydrogen sulfide) 90.9; formed C-S in FCS 75.8, C-H in C=CCS(C)=O 85.9; ΔH 167.4 - 161.7 = 5.7 kcal/mol

NCC(O)CC1CC1 + Cl (hydrogen chloride) -> NCC(Cl)CC1CC1 + O (water); broken C-O in NCC(O)CC1CC1 99.0, Cl-H in Cl (hydrogen chloride) 103.0; formed C-Cl in NCC(Cl)CC1CC1 87.3, O-H in O (water) 118.6; ΔH 202.0 - 205.9 = -3.9 kcal/mol